# Reaction enthalpies from bond strengths, calculated (gas phase, 298.15 K, bond dissociation enthalpies in kJ/mol, ±1.9 kJ/mol)

CCC(O)CS + N (ammonia) -> NC(O)CS + CC (ethane): ΔH 16 kJ/mol
  broken: C-C in CCC(O)CS 358, N-H in N (ammonia) 449
  formed: C-N in NC(O)CS 368, C-H in CC (ethane) 423

CCC(O)OC(C)=O + BrBr (bromine) -> Br (hydrogen bromide) + CC(=O)OC(O)CCBr: ΔH -46 kJ/mol
  broken: H-C in CCC(O)OC(C)=O 426, Br-Br in BrBr (bromine) 192
  formed: H-Br in Br (hydrogen bromide) 365, C-Br in CC(=O)OC(O)CCBr 299

CCCC(O)COC + [H][H] (hydrogen) -> CCC (propane) + COCCO: ΔH -24 kJ/mol
  broken: C-C in CCCC(O)COC 363, H-H in [H][H] (hydrogen) 435
  formed: C-H in CCC (propane) 424, C-H in COCCO 398